## Computed bond strengths (isolated molecules, 298.15 K, ±2 kJ/mol)

### OB(O)C=Cc1ccccc1

bond	radicals formed	bond dissociation enthalpy (kJ/mol)
B-O	[OH] + O[B]C=Cc1ccccc1	623.8
C-B	O[B]O + [CH]=Cc1ccccc1	487.6
O-H	[O]B(O)C=Cc1ccccc1 + [H]	481.0
C-C	[CH]=CB(O)O + [c]1ccccc1	479.7
C-H	OB(O)C=Cc1cc[c]cc1 + [H]	472.5
C-H	OB(O)C=Cc1c[c]ccc1 + [H]	470.9
C-H	OB(O)C=Cc1[c]cccc1 + [H]	468.9
C-H	OB(O)[C]=Cc1ccccc1 + [H]	438.4
C-H	OB(O)C=[C]c1ccccc1 + [H]	422.8

### OB(O)C=Cc1cccs1

bond	radicals formed	bond dissociation enthalpy (kJ/mol)
B-O	[OH] + O[B]C=Cc1cccs1	617.6
C-C	[CH]=CB(O)O + [c]1cccs1	507.7
C-B	O[B]O + [CH]=Cc1cccs1	492.8
C-H	OB(O)C=Cc1cc[c]s1 + [H]	491.5
C-H	OB(O)C=Cc1[c]ccs1 + [H]	484.5
C-H	OB(O)C=Cc1c[c]cs1 + [H]	483.6
O-H	[O]B(O)C=Cc1cccs1 + [H]	482.1
C-H	OB(O)[C]=Cc1cccs1 + [H]	448.6
C-H	OB(O)C=[C]c1cccs1 + [H]	420.7

### OB(O)C=Cc1ccncc1

bond	radicals formed	bond dissociation enthalpy (kJ/mol)
B-O	[OH] + O[B]C=Cc1ccncc1	619.5
C-B	O[B]O + [CH]=Cc1ccncc1	486.9
O-H	[O]B(O)C=Cc1ccncc1 + [H]	482.0
C-C	[CH]=CB(O)O + [c]1ccncc1	476.8
C-H	OB(O)C=Cc1[c]cncc1 + [H]	475.4
C-H	OB(O)C=Cc1c[c]ncc1 + [H]	449.5
C-H	OB(O)[C]=Cc1ccncc1 + [H]	438.4
C-H	OB(O)C=[C]c1ccncc1 + [H]	424.9

### OC=CBr

bond	radicals formed	bond dissociation enthalpy (kJ/mol)
C-H	OC=[C]Br + [H]	475.5
C-H	O[C]=CBr + [H]	466.7
C-O	[OH] + [CH]=CBr	462.1
O-H	[O]C=CBr + [H]	354.6
C-Br	[CH]=CO + [Br]	349.7

### OC=CC(F)(F)F

bond	radicals formed	bond dissociation enthalpy (kJ/mol)
C-F	OC=C[C](F)F + [F]	491.8
C-H	OC=[C]C(F)(F)F + [H]	486.1
C-O	[OH] + [CH]=CC(F)(F)F	469.2
C-C	[CH]=CO + F[C](F)F	467.1
C-H	O[C]=CC(F)(F)F + [H]	464.6
O-H	[O]C=CC(F)(F)F + [H]	377.2